**Calculated electron affinities of radicals (gas phase, 298.15 K, ±0.02 eV)**

{"radical": "[CH2]C(=O)OC(CCl)c1ccc(C(F)(F)F)cc1", "anion": "[CH2-]C(=O)OC(CCl)c1ccc(C(F)(F)F)cc1", "electron_affinity_ev": 2.363}
{"radical": "[CH2]C(=O)OC(CCl)c1ccco1", "anion": "[CH2-]C(=O)OC(CCl)c1ccco1", "electron_affinity_ev": 2.148}
{"radical": "[CH2]C(=O)OC(CF)C1CCC1", "anion": "[CH2-]C(=O)OC(CF)C1CCC1", "electron_affinity_ev": 2.019}
{"radical": "[CH2]C(=O)OC(CF)CCF", "anion": "[CH2-]C(=O)OC(CF)CCF", "electron_affinity_ev": 2.122}
{"radical": "[CH2]C(=O)OC(CN(C)C)C(F)F", "anion": "[CH2-]C(=O)OC(CN(C)C)C(F)F", "electron_affinity_ev": 2.152}
{"radical": "[CH2]C(=O)OC(CN(C)C)c1ccc(C#N)cc1", "anion": "[CH2-]C(=O)OC(CN(C)C)c1ccc(C#N)cc1", "electron_affinity_ev": 2.341}